One bond to hydrogen stretched or pressed: computed positions (Å) and forces (kcal/mol/Å, ±0.2); atoms in the order of the SMILES, hydrogens last

molecule                         bond     relaxed length (Å)  length (Å)  force on H, away from its neighbour (kcal/mol/Å)  energy above the relaxed shape (kcal/mol)
C=C(C)/C=C\[S@@](C)=O            C1–H9    1.080               1.295       -97.0                                             12.8
FC(F)(F)C1C=CCC=C1               C10–H17  1.082               1.299       -96.2                                             12.8
C=CO[C@@H](/C=C/C(N)=O)CC#N      C10–H22  1.089               1.415       -104.1                                            22.9
CC/C=C/C(=O)OCc1ccc(C)cc1        C13–H29  1.087               1.414       -104.5                                            23.0
C[C@@H](O)/C=C\C(=O)P(C)C        C10–H23  1.089               1.415       -102.4                                            22.7
C=C[C@@H](S/C=C/CCl)c1ccc(C)cc1  C7–H23   1.086               1.303       -90.8                                             12.1

## C=C(C)/C=C\[S@@](C)=O

atom  x (Å)   y (Å)   z (Å)   Fx (kcal/mol/Å)  Fy (kcal/mol/Å)  Fz (kcal/mol/Å)
C1    1.352   -2.289  1.117   38.8             -5.2             76.9
C2    0.592   -1.227  0.802   2.5              1.2              6.8
C3    0.386   -0.112  1.783   -0.9             0.7              -0.4
C4    -0.023  -1.201  -0.525  1.1              -2.5             -0.3
C5    -0.797  -0.279  -1.115  -0.2             0.6              -0.2
S6    -1.461  1.237   -0.459  -0.6             0.3              -0.2
C7    -0.317  2.317   -1.333  0.1              0.4              -0.5
O8    -2.774  1.399   -1.127  0.3              -0.2             0.3
H9    1.936   -2.377  2.270   -43.8            6.5              -86.3
H10   1.498   -3.100  0.417   2.4              -1.4             3.4
H11   0.720   0.843   1.376   0.0              0.1              -0.1
H12   0.947   -0.310  2.693   0.1              -0.3             -0.1
H13   -0.666  0.003   2.039   0.0              -0.1             -0.2
H14   0.205   -2.073  -1.132  -0.2             0.3              0.0
H15   -1.175  -0.440  -2.120  0.2              -0.1             0.4
H16   -0.382  2.102   -2.398  -0.1             0.0              0.4
H17   -0.638  3.338   -1.134  0.1              -0.5             0.0
H18   0.693   2.154   -0.962  0.0              0.0              0.0

## FC(F)(F)C1C=CCC=C1

atom  x (Å)   y (Å)   z (Å)   Fx (kcal/mol/Å)  Fy (kcal/mol/Å)  Fz (kcal/mol/Å)
F1    2.934   0.879   0.005   -0.3             -0.1             0.1
C2    1.804   0.864   -0.716  0.6              0.0              -2.1
F3    1.194   2.034   -0.523  -0.1             0.3              0.1
F4    2.163   0.808   -2.006  0.4              0.4              1.5
C5    0.927   -0.317  -0.338  1.8              -1.1             -4.4
C6    0.596   -0.274  1.126   -1.4             0.1              0.4
C7    -0.652  -0.233  1.588   0.8              0.2              0.4
C8    -1.864  -0.224  0.714   0.4              -0.5             0.9
C9    -1.532  -0.324  -0.740  0.1              -0.8             -6.6
C10   -0.290  -0.367  -1.216  12.7             -6.1             -84.6
H11   1.559   -1.189  -0.543  -0.3             0.4              0.1
H12   1.430   -0.278  1.815   -0.1             0.0              -0.5
H13   -0.814  -0.206  2.658   0.0              -0.1             -0.1
H14   -2.443  0.686   0.897   0.0              0.4              -0.2
H15   -2.529  -1.046  0.998   0.3              0.1              -0.3
H16   -2.361  -0.371  -1.435  0.0              0.2              0.5
H17   -0.086  -0.457  -2.496  -14.9            6.6              94.8

## C=CO[C@@H](/C=C/C(N)=O)CC#N

atom  x (Å)   y (Å)   z (Å)   Fx (kcal/mol/Å)  Fy (kcal/mol/Å)  Fz (kcal/mol/Å)
C1    -1.703  -1.052  1.689   0.3              0.4              -0.3
C2    -1.902  0.181   1.227   0.0              -0.4             0.7
O3    -0.975  1.048   0.734   1.1              2.0              -0.8
C4    0.387   0.698   0.882   7.2              -2.8             0.5
C5    0.881   -0.236  -0.179  0.8              -0.8             -0.4
C6    0.168   -0.638  -1.227  -0.8             0.1              0.2
C7    0.784   -1.557  -2.225  -0.4             0.3              -0.2
N8    -0.046  -1.922  -3.238  0.7              -0.1             0.2
O9    1.935   -1.944  -2.149  0.2              -0.2             -0.2
C10   1.167   2.012   0.814   81.7             -14.6            2.5
C11   0.846   2.889   1.938   7.6              -4.7             -4.0
N12   0.598   3.566   2.841   -1.2             1.5              1.7
H13   -2.554  -1.597  2.064   -0.1             -0.2             0.1
H14   -0.741  -1.540  1.700   -0.2             0.1              0.0
H15   -2.880  0.637   1.201   0.0              0.1              -0.1
H16   0.539   0.246   1.867   -0.2             0.0              0.2
H17   1.903   -0.590  -0.088  -0.9             0.3              0.2
H18   -0.859  -0.320  -1.356  0.3              -0.1             -0.2
H19   0.298   -2.568  -3.925  -0.1             0.0              -0.1
H20   -1.005  -1.641  -3.261  -0.4             0.0              0.0
H21   0.922   2.518   -0.120  6.6              -0.8             -0.3
H22   2.557   1.747   0.817   -102.2           19.8             0.0

## CC/C=C/C(=O)OCc1ccc(C)cc1

atom  x (Å)   y (Å)   z (Å)   Fx (kcal/mol/Å)  Fy (kcal/mol/Å)  Fz (kcal/mol/Å)
C1    -3.963  3.349   -0.291  -0.7             0.1              0.0
C2    -4.417  1.919   -0.050  -0.3             -0.5             -0.1
C3    -3.368  0.998   0.482   -1.0             0.3              -0.4
C4    -2.108  1.332   0.767   1.4              0.5              0.1
C5    -1.174  0.314   1.288   0.0              0.8              0.2
O6    -1.435  -0.847  1.488   -0.2             -0.9             0.1
O7    0.033   0.862   1.528   0.2              -0.1             -0.2
C8    1.046   -0.047  2.011   -0.5             0.1              0.0
C9    1.758   -0.728  0.881   0.6              0.7              0.0
C10   2.839   -0.105  0.258   -0.9             -0.8             0.3
C11   3.495   -0.719  -0.800  2.2              0.8              -1.8
C12   3.091   -1.972  -1.261  -5.2             -8.0             -2.4
C13   3.816   -2.638  -2.397  -41.5            -67.5            -24.4
C14   2.011   -2.590  -0.635  -0.9             0.5              1.9
C15   1.349   -1.978  0.424   0.7              -0.2             -0.5
H16   -3.154  3.386   -1.019  0.2              0.0              -0.1
H17   -3.610  3.810   0.630   0.2              0.2              0.2
H18   -4.786  3.951   -0.672  0.2              -0.2             0.0
H19   -5.262  1.905   0.645   0.3              0.1              -0.1
H20   -4.805  1.487   -0.977  0.1              0.2              0.1
H21   -3.657  -0.034  0.651   0.1              -0.2             0.1
H22   -1.719  2.331   0.634   -0.3             -0.5             0.0
H23   0.580   -0.769  2.676   0.1              0.0              0.1
H24   1.728   0.588   2.571   0.1              0.1              0.1
H25   3.166   0.867   0.603   0.1              -0.1             -0.1
H26   4.333   -0.221  -1.272  -0.3             0.0              0.2
H27   4.821   -2.935  -2.096  -2.8             -6.3             -1.7
H28   3.916   -1.961  -3.245  -3.5             -5.0             -3.0
H29   3.130   -3.795  -2.832  51.3             85.4             31.6
H30   1.683   -3.562  -0.981  0.4              0.5              -0.4
H31   0.502   -2.462  0.892   0.0              0.1              0.0

## C[C@@H](O)/C=C\C(=O)P(C)C

atom  x (Å)   y (Å)   z (Å)   Fx (kcal/mol/Å)  Fy (kcal/mol/Å)  Fz (kcal/mol/Å)
C1    -0.466  -3.573  -0.176  0.4              0.5              0.2
C2    -0.137  -2.205  0.380   -0.8             -0.2             0.0
O3    0.333   -2.388  1.705   0.3              0.0              0.0
C4    0.905   -1.510  -0.466  0.0              -0.4             -0.3
C5    1.225   -0.210  -0.401  0.2              0.4              -0.2
C6    0.587   0.754   0.520   0.7              -1.3             1.0
O7    0.065   0.417   1.574   0.4              0.3              -0.7
P8    0.702   2.539   0.041   -7.3             -0.7             0.7
C9    -0.115  2.445   -1.606  1.1              0.4              -0.8
C10   -0.652  3.189   1.080   -69.8            -46.0            -14.5
H11   -1.223  -4.052  0.440   -0.2             0.0              0.0
H12   0.427   -4.197  -0.173  0.0              -0.1             0.0
H13   -0.837  -3.495  -1.197  -0.1             0.0              -0.1
H14   -1.040  -1.586  0.396   0.2              -0.1             -0.1
H15   0.375   -1.501  2.083   0.0              0.1              -0.1
H16   1.439   -2.127  -1.182  0.0              0.1              0.1
H17   1.976   0.192   -1.071  -0.1             0.0              0.0
H18   -0.249  3.459   -1.981  0.0              -0.2             0.2
H19   0.521   1.910   -2.309  0.3              0.1              -0.2
H20   -1.087  1.954   -1.557  0.1              0.0              1.0
H21   -0.361  3.114   2.126   -5.7             -3.8             0.1
H22   -0.811  4.239   0.837   -5.8             -2.2             -1.3
H23   -1.854  2.466   0.892   86.1             53.4             14.8

## C=C[C@@H](S/C=C/CCl)c1ccc(C)cc1

atom  x (Å)   y (Å)   z (Å)   Fx (kcal/mol/Å)  Fy (kcal/mol/Å)  Fz (kcal/mol/Å)
C1    0.973   -2.414  3.358   -1.0             0.1              -0.3
C2    0.160   -2.032  2.375   0.9              -0.1             0.5
C3    0.634   -1.331  1.137   0.1              -0.5             0.4
S4    0.422   -2.531  -0.236  0.3              0.4              -0.1
C5    0.769   -1.519  -1.618  -0.2             0.7              -0.4
C6    1.382   -1.982  -2.712  -0.5             -1.6             -5.1
C7    1.529   -1.154  -3.936  -28.6            -37.1            -64.3
Cl8   3.266   -0.897  -4.330  -3.3             -1.1             -0.2
C9    -0.100  -0.037  0.896   -0.1             0.3              -0.3
C10   0.587   1.171   0.953   -0.7             0.0              -0.4
C11   -0.079  2.377   0.753   0.9              0.3              0.4
C12   -1.444  2.407   0.487   -0.1             -0.1             0.3
C13   -2.160  3.705   0.243   -0.4             -0.3             -0.4
C14   -2.130  1.190   0.432   -0.2             0.7              0.0
C15   -1.471  -0.014  0.631   -0.4             -0.8             0.2
H16   0.592   -2.910  4.239   0.2              0.0              -0.2
H17   2.039   -2.238  3.304   0.4              0.0              0.0
H18   -0.906  -2.219  2.441   -0.4             0.0              0.0
H19   1.701   -1.126  1.230   -0.1             0.0              0.0
H20   0.394   -0.502  -1.577  -0.3             0.0              -0.1
H21   1.779   -2.988  -2.741  0.2              -0.2             0.2
H22   1.086   -0.170  -3.809  -1.5             -1.4             -3.7
H23   1.015   -1.731  -4.985  34.1             40.6             73.7
H24   1.649   1.170   1.159   0.4              0.2              0.0
H25   0.474   3.307   0.809   -0.3             -0.4             -0.3
H26   -2.263  3.896   -0.826  0.0              0.0              0.3
H27   -1.615  4.539   0.679   0.2              0.3              0.0
H28   -3.160  3.689   0.673   0.1              -0.1             -0.1
H29   -3.193  1.190   0.230   0.2              -0.1             0.0
H30   -2.018  -0.946  0.566   0.3              0.4              -0.2